## Enthalpies of isomers, calculated (gas phase, 298.15 K)

### C11H19NO3 (±0.7 kcal/mol)

isomer: ΔH relative to the lowest isomer listed (kcal/mol)
CC(=O)CC(C)(C)[C@@H]1COC[C@H]1C(N)=O: 0.0
CN(C)[C@@H]1C[C@H]2CCC[C@@H](C(=O)O)[C@H]2O1: 2.9
O=C(N[C@@H]1CCCOC1)[C@@H]1CCCCO1: 9.6
CO[C@@H]1CCC[C@H](C(C)=O)[C@@H](/C=N/O)C1: 57.8
CC(C)(C)[C@@H]1C[C@@H]2[C@H]1[C@@]2(C=O)OCNO: 97.7

### C10H11N (±0.5 kcal/mol)

Cc1ccc2c(C)c[nH]c2c1: 0.0
CCc1c[nH]c2ccccc12: 2.3
CCc1ccc2cc[nH]c2c1: 2.6
Cc1cccc(CCC#N)c1: 8.5
C(=N\c1ccccc1)/C1CC1: 37.8
CC#Cc1ncccc1CC: 43.4
CCC#CCc1ccncc1: 48.9
C#CCNc1cccc(C)c1: 51.6

### C7H7N7O4 (±0.3 kcal/mol)

Nc1nncnc1/C(=N\O)C(=O)NC(=O)NC=O: 0.0
Nc1nncnc1/C(=N/O)C(=O)NC(=O)NC=O: 4.3